Interaction energies (calculated, gas phase, molecules kept rigid in the shapes that they have in contact, zero with the same shapes far apart, ±0.4 kJ/mol)

**C=C=CC=O and chloromethane, CCl, H···Cl**

{"distance_angstrom": 2.37, "interaction_energy_kj_per_mol": -6.9}
{"distance_angstrom": 2.57, "interaction_energy_kj_per_mol": -14.6}
{"distance_angstrom": 2.77, "interaction_energy_kj_per_mol": -16.3}
{"distance_angstrom": 2.97, "interaction_energy_kj_per_mol": -15.4}
{"distance_angstrom": 3.17, "interaction_energy_kj_per_mol": -13.5}
{"distance_angstrom": 3.47, "interaction_energy_kj_per_mol": -10.4}
{"distance_angstrom": 3.77, "interaction_energy_kj_per_mol": -7.9}
{"distance_angstrom": 4.27, "interaction_energy_kj_per_mol": -5.0}
{"distance_angstrom": 4.77, "interaction_energy_kj_per_mol": -3.3}
{"distance_angstrom": 5.77, "interaction_energy_kj_per_mol": -1.6}
{"distance_angstrom": 6.77, "interaction_energy_kj_per_mol": -0.9}
{"distance_angstrom": 8.77, "interaction_energy_kj_per_mol": -0.4}

**CBNC(C)=O and methylamine, CN, O···N**

{"distance_angstrom": 2.71, "interaction_energy_kj_per_mol": -9.0}
{"distance_angstrom": 2.91, "interaction_energy_kj_per_mol": -17.8}
{"distance_angstrom": 3.11, "interaction_energy_kj_per_mol": -19.7}
{"distance_angstrom": 3.31, "interaction_energy_kj_per_mol": -18.7}
{"distance_angstrom": 3.51, "interaction_energy_kj_per_mol": -16.4}
{"distance_angstrom": 3.81, "interaction_energy_kj_per_mol": -12.7}
{"distance_angstrom": 4.11, "interaction_energy_kj_per_mol": -9.5}
{"distance_angstrom": 4.61, "interaction_energy_kj_per_mol": -5.8}
{"distance_angstrom": 5.11, "interaction_energy_kj_per_mol": -3.6}
{"distance_angstrom": 6.11, "interaction_energy_kj_per_mol": -1.6}
{"distance_angstrom": 7.11, "interaction_energy_kj_per_mol": -0.9}
{"distance_angstrom": 9.11, "interaction_energy_kj_per_mol": -0.3}

**O=C[SiH3] and c1cnc[nH]1, Si···N**

{"distance_angstrom": 2.53, "interaction_energy_kj_per_mol": -21.3}
{"distance_angstrom": 2.73, "interaction_energy_kj_per_mol": -33.3}
{"distance_angstrom": 2.93, "interaction_energy_kj_per_mol": -36.3}
{"distance_angstrom": 3.13, "interaction_energy_kj_per_mol": -34.6}
{"distance_angstrom": 3.33, "interaction_energy_kj_per_mol": -30.9}
{"distance_angstrom": 3.63, "interaction_energy_kj_per_mol": -24.4}
{"distance_angstrom": 3.93, "interaction_energy_kj_per_mol": -18.7}
{"distance_angstrom": 4.43, "interaction_energy_kj_per_mol": -11.7}
{"distance_angstrom": 4.93, "interaction_energy_kj_per_mol": -7.5}
{"distance_angstrom": 5.93, "interaction_energy_kj_per_mol": -3.2}
{"distance_angstrom": 6.93, "interaction_energy_kj_per_mol": -1.5}
{"distance_angstrom": 8.93, "interaction_energy_kj_per_mol": -0.5}

**CP(C)[C@@H](O)Cl and OC=O, O···H**

{"distance_angstrom": 1.45, "interaction_energy_kj_per_mol": -21.7}
{"distance_angstrom": 1.65, "interaction_energy_kj_per_mol": -43.8}
{"distance_angstrom": 1.85, "interaction_energy_kj_per_mol": -48.6}
{"distance_angstrom": 2.05, "interaction_energy_kj_per_mol": -45.9}
{"distance_angstrom": 2.25, "interaction_energy_kj_per_mol": -40.5}
{"distance_angstrom": 2.55, "interaction_energy_kj_per_mol": -31.5}
{"distance_angstrom": 2.85, "interaction_energy_kj_per_mol": -23.7}
{"distance_angstrom": 3.35, "interaction_energy_kj_per_mol": -14.5}
{"distance_angstrom": 3.85, "interaction_energy_kj_per_mol": -9.0}
{"distance_angstrom": 4.85, "interaction_energy_kj_per_mol": -3.7}
{"distance_angstrom": 5.85, "interaction_energy_kj_per_mol": -1.7}
{"distance_angstrom": 7.85, "interaction_energy_kj_per_mol": -0.5}

**ClCCCCBr and methanol, CO, Br···H**

{"distance_angstrom": 2.20, "interaction_energy_kj_per_mol": -13.9}
{"distance_angstrom": 2.40, "interaction_energy_kj_per_mol": -20.8}
{"distance_angstrom": 2.60, "interaction_energy_kj_per_mol": -22.4}
{"distance_angstrom": 2.80, "interaction_energy_kj_per_mol": -21.4}
{"distance_angstrom": 3.00, "interaction_energy_kj_per_mol": -19.5}
{"distance_angstrom": 3.30, "interaction_energy_kj_per_mol": -16.0}
{"distance_angstrom": 3.60, "interaction_energy_kj_per_mol": -12.8}
{"distance_angstrom": 4.10, "interaction_energy_kj_per_mol": -8.4}
{"distance_angstrom": 4.60, "interaction_energy_kj_per_mol": -5.2}
{"distance_angstrom": 5.60, "interaction_energy_kj_per_mol": -1.6}
{"distance_angstrom": 6.60, "interaction_energy_kj_per_mol": -0.3}
{"distance_angstrom": 8.60, "interaction_energy_kj_per_mol": 0.1}

**CC(O)O and hydrogen chloride, Cl, O···Cl**

{"distance_angstrom": 2.67, "interaction_energy_kj_per_mol": -9.5}
{"distance_angstrom": 2.87, "interaction_energy_kj_per_mol": -27.2}
{"distance_angstrom": 3.07, "interaction_energy_kj_per_mol": -31.0}
{"distance_angstrom": 3.27, "interaction_energy_kj_per_mol": -28.8}
{"distance_angstrom": 3.47, "interaction_energy_kj_per_mol": -24.5}
{"distance_angstrom": 3.77, "interaction_energy_kj_per_mol": -17.7}
{"distance_angstrom": 4.07, "interaction_energy_kj_per_mol": -12.0}
{"distance_angstrom": 4.57, "interaction_energy_kj_per_mol": -6.0}
{"distance_angstrom": 5.07, "interaction_energy_kj_per_mol": -2.9}
{"distance_angstrom": 6.07, "interaction_energy_kj_per_mol": -0.7}
{"distance_angstrom": 7.07, "interaction_energy_kj_per_mol": -0.2}
{"distance_angstrom": 9.07, "interaction_energy_kj_per_mol": 0.0}